## Vibrations (computed, gas phase, harmonic)

### O/N=C/[C@H]1CCCCCCN1, C8H16N2O

Vibrational wavenumbers, cm⁻¹: 48, 86, 95, 178, 186, 242, 258, 280, 305, 377, 384, 394, 436, 441, 488, 508, 689, 741, 760, 827, 852, 862, 876, 926, 954, 976, 988, 1026, 1031, 1060, 1087, 1124, 1144, 1164, 1180, 1193, 1250, 1254, 1275, 1285, 1300, 1320, 1336, 1373, 1381, 1391, 1394, 1398, 1407, 1413, 1439, 1475, 1481, 1490, 1494, 1496, 1503, 1538, 1704, 2956, 2976, 3009, 3014, 3021, 3022, 3033, 3058, 3066, 3066, 3073, 3078, 3082, 3121, 3551, 3844
Zero-point energy: 637 kJ/mol
Entropy at 298.15 K (vibrations below 60 cm^-1 counted as 60): 432.7 J/(mol K)
Rotational constants (GHz): 1.989, 0.633, 0.508

### O/N=C\[C@H]1CCCCCCN1, C8H16N2O

Vibrational wavenumbers, cm⁻¹: 60, 92, 145, 194, 203, 225, 262, 314, 318, 363, 388, 426, 482, 495, 519, 616, 701, 736, 772, 806, 837, 854, 890, 897, 905, 910, 990, 1003, 1031, 1046, 1073, 1112, 1136, 1156, 1182, 1193, 1233, 1261, 1290, 1303, 1309, 1327, 1335, 1365, 1375, 1379, 1394, 1395, 1407, 1408, 1415, 1479, 1482, 1487, 1497, 1501, 1510, 1516, 1697, 3003, 3016, 3018, 3019, 3031, 3041, 3044, 3057, 3060, 3065, 3069, 3075, 3108, 3158, 3567, 3846
Zero-point energy: 639 kJ/mol
Entropy at 298.15 K (vibrations below 60 cm^-1 counted as 60): 423.1 J/(mol K)
Rotational constants (GHz): 1.981, 0.706, 0.600

### O/N=C/[C@H]1CCCCCN1, C7H14N2O

Vibrational wavenumbers, cm⁻¹: 72, 119, 144, 168, 207, 290, 309, 329, 388, 394, 432, 443, 513, 540, 696, 761, 788, 820, 872, 900, 924, 938, 978, 988, 1022, 1047, 1064, 1102, 1127, 1156, 1205, 1228, 1230, 1265, 1282, 1300, 1312, 1338, 1371, 1377, 1390, 1399, 1400, 1413, 1443, 1481, 1487, 1497, 1502, 1506, 1518, 1707, 2927, 2936, 3018, 3022, 3026, 3042, 3067, 3071, 3073, 3080, 3090, 3120, 3541, 3845
Zero-point energy: 562 kJ/mol
Entropy at 298.15 K (vibrations below 60 cm^-1 counted as 60): 404.7 J/(mol K)
Rotational constants (GHz): 2.859, 0.729, 0.615

### O/N=C/[C@H]1CCCCNCC1, C8H16N2O

Vibrational wavenumbers, cm⁻¹: 63, 72, 152, 170, 198, 236, 239, 272, 320, 362, 385, 425, 440, 453, 486, 527, 620, 702, 789, 802, 843, 863, 898, 930, 959, 960, 997, 1011, 1030, 1050, 1117, 1130, 1134, 1179, 1190, 1199, 1238, 1261, 1281, 1284, 1304, 1321, 1330, 1341, 1380, 1393, 1398, 1403, 1416, 1421, 1442, 1479, 1482, 1486, 1498, 1502, 1511, 1514, 1703, 2942, 3002, 3016, 3019, 3036, 3040, 3047, 3053, 3060, 3062, 3068, 3082, 3099, 3112, 3562, 3847
Zero-point energy: 638 kJ/mol
Entropy at 298.15 K (vibrations below 60 cm^-1 counted as 60): 430.3 J/(mol K)
Rotational constants (GHz): 2.192, 0.577, 0.500